# Enthalpies of isomers of C4H5ClO, computed (isolated molecules, 298.15 K, from a machine-learned potential, ±1.2 kJ/mol)

| isomer | relative enthalpy (kJ/mol) |
| --- | --- |
| C=CC(=O)CCl | 0 |
| C=C[C@H](Cl)C=O | 21 |
| OCC1=C[C@H]1Cl | 170 |
| COCC#CCl | 192 |